Relaxed molecules, computed positions (Å). Atoms in the order of the SMILES, hydrogens last

atom x y z
C1 1.501 -1.342 1.725
C2 1.034 -0.601 0.708
C3 -0.281 -0.870 0.127
C4 -0.737 -0.364 -1.025
C5 -2.078 -0.691 -1.568
Cl6 -3.109 0.784 -1.620
S7 2.069 0.656 0.010
C8 1.099 2.131 0.402
H9 0.917 -2.165 2.116
H10 2.470 -1.148 2.161
H11 -0.913 -1.546 0.694
H12 -0.117 0.310 -1.604
H13 -2.600 -1.416 -0.951
H14 -2.031 -1.048 -2.592
H15 1.041 2.268 1.478
H16 1.632 2.969 -0.040
H17 0.101 2.075 -0.023

Bonds of each atom but hydrogen, with their lengths:
C1: C2 1.342, H9 1.082, H10 1.080
C2: C1 1.342, C3 1.463, S7 1.772
C3: C2 1.463, C4 1.338, H11 1.085
C4: C3 1.338, C5 1.483, H12 1.083
C5: C4 1.483, Cl6 1.800, H13 1.086, H14 1.085
Cl6: C5 1.800
S7: C2 1.772, C8 1.808
C8: S7 1.808, H15 1.086, H16 1.087, H17 1.086

Double bonds: C1=C2, C3=C4

C3=C4 E: C2 and C5 on opposite sides

SMILES: C=C(/C=C/CCl)SC

---

atom x y z
C1 -1.012 -2.875 -4.873
C2 -0.736 -2.147 -3.588
C3 -1.071 -2.705 -2.355
C4 -0.782 -2.055 -1.164
C5 -0.157 -0.803 -1.162
C6 0.157 -0.066 0.068
C7 -0.485 -0.258 1.229
O8 -0.260 0.365 2.407
C9 0.809 1.302 2.426
C10 0.920 1.869 3.802
C11 1.487 3.253 3.946
C12 0.023 3.008 4.184
C13 0.182 -0.247 -2.398
C14 -0.103 -0.905 -3.587
H15 -1.310 -2.186 -5.661
H16 -1.805 -3.609 -4.743
H17 -0.123 -3.405 -5.218
H18 -1.553 -3.675 -2.327
H19 -1.025 -2.538 -0.227
H20 0.932 0.684 -0.009
H21 -1.297 -0.965 1.325
H22 1.732 0.797 2.126
H23 0.607 2.102 1.706
H24 1.164 1.156 4.575
H25 2.116 3.453 4.799
H26 1.769 3.773 3.042
H27 -0.674 3.356 3.435
H28 -0.340 3.048 5.198
H29 0.668 0.720 -2.425
H30 0.167 -0.443 -4.529

Bonds of each atom but hydrogen, with their lengths:
C1: C2 1.502, H15 1.088, H16 1.088, H17 1.091
C2: C1 1.502, C3 1.394, C14 1.394
C3: C2 1.394, C4 1.387, H18 1.084
C4: C3 1.387, C5 1.399, H19 1.082
C5: C4 1.399, C6 1.468, C13 1.397
C6: C5 1.468, C7 1.341, H20 1.081
C7: C6 1.341, O8 1.351, H21 1.081
O8: C7 1.351, C9 1.422
C9: O8 1.422, C10 1.492, H22 1.094, H23 1.095
C10: C9 1.492, C11 1.503, C12 1.499, H24 1.080
C11: C10 1.503, C12 1.503, H25 1.079, H26 1.080
C12: C10 1.499, C11 1.503, H27 1.081, H28 1.078
C13: C5 1.397, C14 1.388, H29 1.083
C14: C2 1.394, C13 1.388, H30 1.083

Double bond: C6=C7
Aromatic bonds: C2:C3, C2:C14, C3:C4, C4:C5, C5:C13, C13:C14

C6=C7 E: C5 and O8 on opposite sides

SMILES: Cc1ccc(/C=C/OCC2CC2)cc1

---

atom x y z
C1 1.320 -3.631 -0.828
C2 0.518 -2.558 -0.858
C3 0.967 -1.206 -0.603
C4 0.167 -0.127 -0.643
O5 -1.153 -0.270 -0.959
C6 0.632 1.269 -0.362
C7 0.230 1.804 1.021
C8 -1.237 1.628 1.352
O9 -2.007 2.117 0.245
H10 2.374 -3.537 -0.606
H11 0.939 -4.622 -1.025
H12 -0.534 -2.684 -1.087
H13 2.012 -1.044 -0.373
H14 -1.590 0.583 -0.836
H15 0.231 1.932 -1.131
H16 1.718 1.299 -0.444
H17 0.806 1.287 1.790
H18 0.487 2.863 1.071
H19 -1.463 0.572 1.518
H20 -1.486 2.185 2.256
H21 -2.930 2.142 0.503

Bonds of each atom but hydrogen, with their lengths:
C1: C2 1.340, H10 1.081, H11 1.080
C2: C1 1.340, C3 1.447, H12 1.084
C3: C2 1.447, C4 1.344, H13 1.082
C4: C3 1.344, O5 1.365, C6 1.498
O5: C4 1.365, H14 0.966
C6: C4 1.498, C7 1.536, H15 1.092, H16 1.090
C7: C6 1.536, C8 1.514, H17 1.091, H18 1.091
C8: C7 1.514, O9 1.434, H19 1.093, H20 1.091
O9: C8 1.434, H21 0.959

Double bonds: C1=C2, C3=C4

C3=C4 Z: C2 and O5 on the same side

SMILES: C=C/C=C(\O)CCCO

---

atom x y z
C1 -0.090 -1.704 -1.349
N2 0.381 -1.283 -0.045
C3 1.705 -1.770 0.296
C4 0.129 0.026 0.299
C5 -1.009 0.805 -0.072
C6 -0.802 1.975 0.586
N7 -1.487 3.165 0.620
O8 0.332 1.945 1.285
N9 0.954 0.684 1.086
H10 -1.140 -1.455 -1.469
H11 0.010 -2.785 -1.421
H12 0.477 -1.246 -2.168
H13 1.721 -2.849 0.158
H14 1.920 -1.535 1.334
H15 2.484 -1.315 -0.326
H16 -1.834 0.545 -0.707
H17 -2.476 3.075 0.464
H18 -1.274 3.723 1.431

Bonds of each atom but hydrogen, with their lengths:
C1: N2 1.449, H10 1.086, H11 1.088, H12 1.096
N2: C1 1.449, C3 1.451, C4 1.377
C3: N2 1.451, H13 1.088, H14 1.086, H15 1.096
C4: N2 1.377, C5 1.428, N9 1.316
C5: C4 1.428, C6 1.358, H16 1.073
C6: C5 1.358, N7 1.373, O8 1.332
N7: C6 1.373, H17 1.005, H18 1.007
O8: C6 1.332, N9 1.420
N9: C4 1.316, O8 1.420

Aromatic bonds: C4:C5, C4:N9, C5:C6, C6:O8, O8:N9

SMILES: CN(C)c1cc(N)on1